Computed bond strengths (gas phase, 298.15 K, ±0.02 eV)

**CSN1CCN(C)CC1**

{"bond": "C-S", "radicals_formed": "[CH3] + CN1CCN([S])CC1", "bond_dissociation_enthalpy_ev": 2.466}
{"bond": "N-S", "radicals_formed": "C[S] + CN1CC[N]CC1", "bond_dissociation_enthalpy_ev": 2.655}
{"bond": "C-N", "radicals_formed": "CSN1CC[N]CC1 + [CH3]", "bond_dissociation_enthalpy_ev": 3.466}
{"bond": "C-H", "radicals_formed": "[CH2]SN1CCN(C)CC1 + [H]", "bond_dissociation_enthalpy_ev": 4.028}
{"bond": "C-H", "radicals_formed": "CSN1[CH]CN(C)CC1 + [H]", "bond_dissociation_enthalpy_ev": 4.018}
{"bond": "C-H", "radicals_formed": "CSN1C[CH]N(C)CC1 + [H]", "bond_dissociation_enthalpy_ev": 4.038}
{"bond": "C-H", "radicals_formed": "[CH2]N1CCN(SC)CC1 + [H]", "bond_dissociation_enthalpy_ev": 3.986}

**CSN1CCN(C=O)CC1**

{"bond": "C-S", "radicals_formed": "[CH3] + O=CN1CCN([S])CC1", "bond_dissociation_enthalpy_ev": 2.549}
{"bond": "N-S", "radicals_formed": "C[S] + O=CN1CC[N]CC1", "bond_dissociation_enthalpy_ev": 2.710}
{"bond": "C-N", "radicals_formed": "CSN1CC[N]CC1 + [CH]=O", "bond_dissociation_enthalpy_ev": 4.112}
{"bond": "C-H", "radicals_formed": "[CH2]SN1CCN(C=O)CC1 + [H]", "bond_dissociation_enthalpy_ev": 4.090}
{"bond": "C-H", "radicals_formed": "CSN1[CH]CN(C=O)CC1 + [H]", "bond_dissociation_enthalpy_ev": 4.090}
{"bond": "C-H", "radicals_formed": "CSN1C[CH]N(C=O)CC1 + [H]", "bond_dissociation_enthalpy_ev": 4.108}
{"bond": "C-H", "radicals_formed": "CSN1CCN([C]=O)CC1 + [H]", "bond_dissociation_enthalpy_ev": 4.091}

**CSN1CCN(CO)CC1**

{"bond": "C-S", "radicals_formed": "[CH3] + OCN1CCN([S])CC1", "bond_dissociation_enthalpy_ev": 2.529}
{"bond": "N-S", "radicals_formed": "C[S] + OCN1CC[N]CC1", "bond_dissociation_enthalpy_ev": 2.716}
{"bond": "C-N", "radicals_formed": "CSN1CC[N]CC1 + [CH2]O", "bond_dissociation_enthalpy_ev": 3.595}
{"bond": "C-O", "radicals_formed": "[CH2]N1CCN(SC)CC1 + [OH]", "bond_dissociation_enthalpy_ev": 3.934}
{"bond": "C-H", "radicals_formed": "[CH2]SN1CCN(CO)CC1 + [H]", "bond_dissociation_enthalpy_ev": 4.083}
{"bond": "C-H", "radicals_formed": "CSN1[CH]CN(CO)CC1 + [H]", "bond_dissociation_enthalpy_ev": 4.072}
{"bond": "C-H", "radicals_formed": "CSN1C[CH]N(CO)CC1 + [H]", "bond_dissociation_enthalpy_ev": 4.034}
{"bond": "C-H", "radicals_formed": "CSN1CCN([CH]O)CC1 + [H]", "bond_dissociation_enthalpy_ev": 4.127}
{"bond": "O-H", "radicals_formed": "CSN1CCN(C[O])CC1 + [H]", "bond_dissociation_enthalpy_ev": 4.559}

**CSN1CCN(N(C)C)CC1**

{"bond": "C-S", "radicals_formed": "[CH3] + CN(C)N1CCN([S])CC1", "bond_dissociation_enthalpy_ev": 2.518}
{"bond": "N-S", "radicals_formed": "C[S] + CN(C)N1CC[N]CC1", "bond_dissociation_enthalpy_ev": 2.720}
{"bond": "N-N", "radicals_formed": "CSN1CC[N]CC1 + C[N]C", "bond_dissociation_enthalpy_ev": 2.522}
{"bond": "C-N", "radicals_formed": "C[N]N1CCN(SC)CC1 + [CH3]", "bond_dissociation_enthalpy_ev": 2.782}
{"bond": "C-H", "radicals_formed": "[CH2]SN1CCN(N(C)C)CC1 + [H]", "bond_dissociation_enthalpy_ev": 4.082}
{"bond": "C-H", "radicals_formed": "CSN1[CH]CN(N(C)C)CC1 + [H]", "bond_dissociation_enthalpy_ev": 4.079}
{"bond": "C-H", "radicals_formed": "CSN1C[CH]N(N(C)C)CC1 + [H]", "bond_dissociation_enthalpy_ev": 4.058}
{"bond": "C-H", "radicals_formed": "[CH2]N(C)N1CCN(SC)CC1 + [H]", "bond_dissociation_enthalpy_ev": 4.021}

**CSN1CCN(NC(C)=O)CC1**

{"bond": "C-S", "radicals_formed": "[CH3] + CC(=O)NN1CCN([S])CC1", "bond_dissociation_enthalpy_ev": 2.506}
{"bond": "N-S", "radicals_formed": "C[S] + CC(=O)NN1CC[N]CC1", "bond_dissociation_enthalpy_ev": 2.678}
{"bond": "N-N", "radicals_formed": "CSN1CC[N]CC1 + CC([NH])=O", "bond_dissociation_enthalpy_ev": 3.096}
{"bond": "C-N", "radicals_formed": "CSN1CCN([NH])CC1 + C[C]=O", "bond_dissociation_enthalpy_ev": 3.264}
{"bond": "C-C", "radicals_formed": "CSN1CCN(N[C]=O)CC1 + [CH3]", "bond_dissociation_enthalpy_ev": 3.763}
{"bond": "C-H", "radicals_formed": "[CH2]SN1CCN(NC(C)=O)CC1 + [H]", "bond_dissociation_enthalpy_ev": 4.078}
{"bond": "C-H", "radicals_formed": "CSN1[CH]CN(NC(C)=O)CC1 + [H]", "bond_dissociation_enthalpy_ev": 4.072}
{"bond": "C-H", "radicals_formed": "CSN1C[CH]N(NC(C)=O)CC1 + [H]", "bond_dissociation_enthalpy_ev": 4.119}
{"bond": "N-H", "radicals_formed": "CSN1CCN([N]C(C)=O)CC1 + [H]", "bond_dissociation_enthalpy_ev": 3.672}
{"bond": "C-H", "radicals_formed": "[CH2]C(=O)NN1CCN(SC)CC1 + [H]", "bond_dissociation_enthalpy_ev": 4.215}

**CSN1CCN(OC(C)=O)CC1**

{"bond": "C-S", "radicals_formed": "[CH3] + CC(=O)ON1CCN([S])CC1", "bond_dissociation_enthalpy_ev": 2.492}
{"bond": "N-S", "radicals_formed": "C[S] + CC(=O)ON1CC[N]CC1", "bond_dissociation_enthalpy_ev": 2.660}
{"bond": "N-O", "radicals_formed": "CSN1CC[N]CC1 + CC([O])=O", "bond_dissociation_enthalpy_ev": 2.335}
{"bond": "C-O", "radicals_formed": "CSN1CCN([O])CC1 + C[C]=O", "bond_dissociation_enthalpy_ev": 2.846}
{"bond": "C-C", "radicals_formed": "CSN1CCN(O[C]=O)CC1 + [CH3]", "bond_dissociation_enthalpy_ev": 3.952}
{"bond": "C-H", "radicals_formed": "[CH2]SN1CCN(OC(C)=O)CC1 + [H]", "bond_dissociation_enthalpy_ev": 4.069}
{"bond": "C-H", "radicals_formed": "CSN1[CH]CN(OC(C)=O)CC1 + [H]", "bond_dissociation_enthalpy_ev": 4.088}
{"bond": "C-H", "radicals_formed": "CSN1C[CH]N(OC(C)=O)CC1 + [H]", "bond_dissociation_enthalpy_ev": 4.216}
{"bond": "C-H", "radicals_formed": "[CH2]C(=O)ON1CCN(SC)CC1 + [H]", "bond_dissociation_enthalpy_ev": 4.214}

**CSN1CCN(S(C)(=O)=O)CC1**

{"bond": "C-S", "radicals_formed": "[CH3] + CS(=O)(=O)N1CCN([S])CC1", "bond_dissociation_enthalpy_ev": 2.554}
{"bond": "N-S", "radicals_formed": "C[S] + CS(=O)(=O)N1CC[N]CC1", "bond_dissociation_enthalpy_ev": 2.738}
{"bond": "N-S", "radicals_formed": "CSN1CC[N]CC1 + C[S](=O)=O", "bond_dissociation_enthalpy_ev": 3.159}
{"bond": "C-S", "radicals_formed": "CSN1CCN([S](=O)=O)CC1 + [CH3]", "bond_dissociation_enthalpy_ev": 3.207}
{"bond": "C-H", "radicals_formed": "[CH2]SN1CCN(S(C)(=O)=O)CC1 + [H]", "bond_dissociation_enthalpy_ev": 4.094}
{"bond": "C-H", "radicals_formed": "CSN1[CH]CN(S(C)(=O)=O)CC1 + [H]", "bond_dissociation_enthalpy_ev": 4.092}
{"bond": "C-H", "radicals_formed": "CSN1C[CH]N(S(C)(=O)=O)CC1 + [H]", "bond_dissociation_enthalpy_ev": 4.155}
{"bond": "C-H", "radicals_formed": "[CH2]S(=O)(=O)N1CCN(SC)CC1 + [H]", "bond_dissociation_enthalpy_ev": 4.490}

**CSN1CCN(S)CC1**

{"bond": "C-S", "radicals_formed": "[CH3] + [S]N1CCN(S)CC1", "bond_dissociation_enthalpy_ev": 2.535}
{"bond": "N-S", "radicals_formed": "C[S] + SN1CC[N]CC1", "bond_dissociation_enthalpy_ev": 2.714}
{"bond": "N-S", "radicals_formed": "CSN1CC[N]CC1 + [SH]", "bond_dissociation_enthalpy_ev": 2.749}
{"bond": "C-H", "radicals_formed": "[CH2]SN1CCN(S)CC1 + [H]", "bond_dissociation_enthalpy_ev": 4.162}
{"bond": "C-H", "radicals_formed": "CSN1[CH]CN(S)CC1 + [H]", "bond_dissociation_enthalpy_ev": 4.070}
{"bond": "C-H", "radicals_formed": "CSN1C[CH]N(S)CC1 + [H]", "bond_dissociation_enthalpy_ev": 4.123}
{"bond": "S-H", "radicals_formed": "CSN1CCN([S])CC1 + [H]", "bond_dissociation_enthalpy_ev": 3.067}